Calculated bond strengths (gas phase, 298.15 K, machine-learned potential, ±0.5 kcal/mol):

C#CCCC=NC

| bond | radicals formed | bond dissociation enthalpy (kcal/mol) |
| --- | --- | --- |
| C-H | [C]#CCCC=NC + hydrogen atom ([H]) | 133.1 |
| C-C | [C]#C + [CH2]CC=NC | 126.2 |
| C-H | C#CCC[C]=NC + hydrogen atom ([H]) | 96.9 |
| C-C | C#CC[CH2] + [CH]=NC | 91.2 |
| C-H | C#C[CH]CC=NC + hydrogen atom ([H]) | 89.7 |
| C-H | C#CCCC=N[CH2] + hydrogen atom ([H]) | 89.4 |
| C-H | C#CC[CH]C=NC + hydrogen atom ([H]) | 88.9 |
| C-N | C#CCCC=[N] + methyl radical ([CH3]) | 75.0 |
| C-C | C#C[CH2] + [CH2]C=NC | 68.0 |

COC(=O)C1CCC(N)CC1

| bond | radicals formed | bond dissociation enthalpy (kcal/mol) |
| --- | --- | --- |
| N-H | COC(=O)C1CCC([NH])CC1 + hydrogen atom ([H]) | 100.7 |
| C-H | COC(=O)C1C[CH]C(N)CC1 + hydrogen atom ([H]) | 100.1 |
| C-O | methoxy radical (C[O]) + NC1CCC([C]=O)CC1 | 100.1 |
| C-H | COC(=O)C1[CH]CC(N)CC1 + hydrogen atom ([H]) | 100.0 |
| C-H | [CH2]OC(=O)C1CCC(N)CC1 + hydrogen atom ([H]) | 99.3 |
| C-C | CO[C]=O + NC1CC[CH]CC1 | 92.9 |
| C-H | COC(=O)[C]1CCC(N)CC1 + hydrogen atom ([H]) | 91.5 |
| C-H | COC(=O)C1CC[C](N)CC1 + hydrogen atom ([H]) | 91.3 |
| C-O | methyl radical ([CH3]) + NC1CCC(C([O])=O)CC1 | 87.3 |
| C-N | COC(=O)C1CC[CH]CC1 + amino radical ([NH2]) | 87.0 |

C=CC(SC#N)c1ccc(C(F)(F)F)cc1

| bond | radicals formed | bond dissociation enthalpy (kcal/mol) |
| --- | --- | --- |
| C-F | C=CC(SC#N)c1ccc([C](F)F)cc1 + fluorine atom ([F]) | 118.5 |
| C-H | C=CC(SC#N)c1c[c]c(C(F)(F)F)cc1 + hydrogen atom ([H]) | 114.5 |
| C-H | C=CC(SC#N)c1[c]cc(C(F)(F)F)cc1 + hydrogen atom ([H]) | 113.8 |
| C-H | [CH]=CC(SC#N)c1ccc(C(F)(F)F)cc1 + hydrogen atom ([H]) | 112.2 |
| C-C | C=CC(SC#N)c1cc[c]cc1 + F[C](F)F | 110.1 |
| C-H | C=[C]C(SC#N)c1ccc(C(F)(F)F)cc1 + hydrogen atom ([H]) | 107.8 |
| C-S | C=CC([S])c1ccc(C(F)(F)F)cc1 + [C]#N | 102.0 |
| C-C | vinyl radical ([CH]=C) + N#CS[CH]c1ccc(C(F)(F)F)cc1 | 87.1 |
| C-C | C=C[CH]SC#N + FC(F)(F)c1cc[c]cc1 | 86.8 |
| C-H | C=C[C](SC#N)c1ccc(C(F)(F)F)cc1 + hydrogen atom ([H]) | 80.6 |
| C-S | C=C[CH]c1ccc(C(F)(F)F)cc1 + N#C[S] | 48.4 |